**Calculated geometry and vibrations (isolated molecules, Å, at the energy minimum)**

**CS[C@@H]1CN[C@@]2(Br)CC[C@H](C)[C@H]12, C9H16BrNS**

Harmonic vibrations (cm^-1): 54, 97, 124, 138, 151, 164, 186, 213, 250, 267, 284, 314, 330, 369, 454, 469, 554, 614, 638, 664, 711, 742, 795, 820, 861, 882, 938, 962, 971, 974, 981, 994, 1018, 1059, 1066, 1088, 1117, 1167, 1208, 1213, 1224, 1236, 1261, 1276, 1289, 1306, 1322, 1339, 1345, 1354, 1372, 1385, 1402, 1422, 1454, 1475, 1487, 1489, 1500, 1502, 1505, 1515, 2983, 3037, 3038, 3038, 3044, 3047, 3065, 3069, 3111, 3111, 3114, 3122, 3131, 3141, 3151, 3564
Zero-point energy: 151.7 kcal/mol
Entropy at 298.15 K (vibrations below 60 cm^-1 counted as 60): 468.7 J/(mol K)
Rotational constants (GHz): 0.822, 0.541, 0.491

28
CS[C@@H]1CN[C@@]2(Br)CC[C@H](C)[C@H]12
H -1.20 2.59 1.47
H -0.29 -1.89 -2.44
N -0.27 -2.47 0.24
H -1.38 -0.59 -0.81
C 0.09 0.84 -1.23
H 1.46 -2.14 -2.31
H 0.13 -1.93 2.26
H 0.45 2.56 0.05
C -0.86 -0.31 1.18
C 0.84 -0.01 -2.31
Br 2.28 -1.20 0.33
H 1.35 2.55 -1.46
C -0.66 -1.82 1.51
H -1.91 -0.04 1.30
C 0.40 -1.48 -0.50
H -0.65 2.84 3.14
H 1.85 1.51 -0.13
C -1.09 2.12 2.45
C -0.46 -0.26 -0.30
C 0.99 1.93 -0.65
H 0.50 0.23 -3.32
H 1.90 0.22 -2.27
H -1.57 -2.28 1.90
H -2.07 1.82 2.82
H -0.76 1.34 -1.69
S 0.04 0.71 2.38
H 0.25 -3.32 0.37
C 0.63 -1.51 -1.99

**CS[C@@H]1CN[C@@H]2C[C@H](/C(=C/c3ncn[nH]3)C(F)(F)F)SC[C@H]2C1, C14H19F3N4S2**

Harmonic vibrations (cm^-1): 14, 21, 28, 36, 50, 70, 81, 96, 123, 141, 168, 169, 189, 197, 237, 244, 250, 254, 297, 327, 338, 341, 358, 376, 387, 439, 492, 498, 505, 531, 544, 592, 612, 616, 636, 691, 697, 734, 739, 745, 769, 772, 777, 778, 833, 861, 882, 904, 908, 929, 940, 972, 974, 981, 983, 1004, 1043, 1052, 1065, 1077, 1094, 1118, 1133, 1141, 1145, 1156, 1163, 1177, 1193, 1213, 1221, 1226, 1248, 1256, 1259, 1281, 1295, 1312, 1314, 1318, 1337, 1342, 1348, 1355, 1361, 1377, 1383, 1388, 1399, 1405, 1432, 1468, 1474, 1481, 1484, 1489, 1498, 1501, 1508, 1565, 1712, 2971, 3003, 3023, 3026, 3026, 3037, 3041, 3044, 3053, 3070, 3084, 3092, 3094, 3128, 3145, 3181, 3276, 3496, 3680
Zero-point energy: 209.3 kcal/mol
Entropy at 298.15 K (vibrations below 60 cm^-1 counted as 60): 646.5 J/(mol K)
Rotational constants (GHz): 0.450, 0.099, 0.093

42
CS[C@@H]1CN[C@@H]2C[C@H](/C(=C/c3ncn[nH]3)C(F)(F)F)SC[C@H]2C1
N 0.68 1.22 2.26
H 0.78 3.75 0.16
H 2.57 4.04 1.74
H 2.26 3.30 -0.66
C -1.99 -4.00 -1.58
C 0.22 1.68 -1.51
H 0.23 -0.92 0.67
N -2.90 -4.72 -0.89
S -0.41 0.07 -2.03
H 5.74 2.26 0.37
H -1.19 -0.42 1.59
C 0.03 1.21 0.95
F -3.67 -0.68 0.80
C 1.29 2.51 2.56
H -0.79 1.94 1.00
C -2.06 -1.62 -0.65
H -1.90 -6.81 -2.96
C -3.29 -1.81 0.19
H 1.39 0.50 2.28
H 1.77 0.89 -0.26
C -1.56 -2.62 -1.40
C 1.57 3.00 0.13
H -0.68 -2.41 -1.99
H 4.35 2.48 -0.70
H 4.84 3.78 0.42
C -1.40 -0.27 -0.56
H 0.48 3.25 2.66
H -3.46 -4.45 -0.11
S 3.75 1.97 1.59
C -0.56 -0.17 0.73
H -0.60 2.39 -1.46
F -3.11 -2.72 1.16
H 0.89 2.00 -2.32
C 2.26 3.02 1.50
N -1.45 -4.77 -2.52
F -4.34 -2.24 -0.53
C -2.09 -5.95 -2.35
C 4.75 2.70 0.28
C 0.97 1.64 -0.19
H 1.78 2.44 3.53
H -2.18 0.50 -0.52
N -2.98 -5.97 -1.37